Distorted molecules, calculated positions (Å) and forces (eV/Å, ±0.009). Atoms in the order of the SMILES, hydrogens last

# Nc1ccc(CC[N+](=O)[O-])cc1

Energy above the relaxed shape: 11.269 eV

atom x y z Fx Fy Fz
N1 -1.812 3.144 -0.741 -4.392 0.275 0.332
C2 -1.364 1.945 -0.152 8.237 5.019 -7.282
C3 0.196 1.857 -0.620 -2.549 3.807 2.862
C4 0.828 0.938 0.099 3.646 -1.415 -2.028
C5 0.086 -0.133 0.770 18.834 -1.724 -3.424
C6 0.892 -1.343 1.024 -4.207 -2.846 3.109
C7 0.876 -2.319 -0.155 2.024 -3.837 10.920
N8 1.733 -1.954 -1.078 -18.854 -9.939 -12.525
O9 1.152 -2.205 -2.297 2.542 0.830 2.293
O10 2.594 -1.444 -0.819 20.152 10.939 3.848
C11 -1.023 -0.078 1.066 -20.360 -0.027 2.248
C12 -1.826 0.872 0.364 -4.462 0.784 3.214
H13 -1.372 3.786 -1.453 -0.122 -2.051 1.444
H14 -2.883 3.199 -0.807 2.329 0.149 0.125
H15 0.730 2.897 -0.852 -1.183 -2.609 -0.242
H16 2.012 0.864 -0.189 -2.863 -0.208 1.462
H17 0.418 -2.013 2.107 1.100 1.985 -3.392
H18 1.775 -1.060 1.355 4.430 0.835 1.215
H19 -0.050 -2.624 -0.079 -4.726 -1.649 -2.342
H20 1.418 -3.411 0.587 -1.016 2.763 -2.587
H21 -1.781 -0.860 1.403 2.025 0.435 0.381
H22 -2.833 1.187 0.658 -0.585 -1.518 0.372

Bond to hydrogen, length, relaxed length, force on H away from its neighbour:
N1–H13 1.055 1.006 -2.274
N1–H14 1.074 1.007 -2.322
C3–H15 1.192 1.082 -2.759
C4–H16 1.221 1.081 -3.109
C6–H17 1.359 1.092 -4.066
C6–H18 0.985 1.088 4.622
C7–H19 0.978 1.085 4.808
C7–H20 1.427 1.088 -3.845
C11–H21 1.140 1.083 -1.532
C12–H22 1.095 1.082 0.201

# CCCC(=N)CCO

Energy above the relaxed shape: 8.836 eV

atom x y z Fx Fy Fz
C1 0.450 0.430 2.342 -4.469 1.727 -0.267
C2 -0.200 -1.033 1.693 13.225 2.962 11.504
C3 -0.983 -0.878 0.737 -12.848 4.916 -8.433
C4 -0.694 0.105 -0.501 13.427 -24.762 10.192
N5 -1.146 0.980 -0.872 -17.439 24.263 -7.678
C6 0.502 -0.413 -1.211 2.047 -1.961 -0.130
C7 0.843 0.244 -2.533 -9.947 -0.488 0.860
O8 0.793 1.565 -2.455 10.492 -0.782 -5.511
H9 1.206 0.528 3.132 -0.421 -1.054 -0.003
H10 -0.632 1.040 2.760 3.211 -1.526 -1.061
H11 0.828 1.063 1.535 -0.221 -0.110 -0.121
H12 -0.326 -1.430 2.642 -1.901 -1.567 1.299
H13 0.787 -1.398 1.526 0.802 -1.157 -1.222
H14 -2.060 -0.380 1.178 2.272 -1.037 -1.029
H15 -1.312 -1.818 0.434 -0.780 -1.646 -1.502
H16 -2.157 1.248 -0.383 3.086 -0.424 -1.096
H17 1.391 -0.149 -0.635 0.033 -0.516 0.698
H18 0.428 -1.561 -1.302 0.321 1.690 0.089
H19 1.695 -0.127 -2.817 4.554 -1.577 -2.376
H20 -0.136 0.080 -3.205 2.333 -1.173 0.437
H21 0.221 2.006 -2.047 -7.774 4.219 5.350

Bond to hydrogen, length, relaxed length, force on H away from its neighbour:
C1–H9 1.098 1.089 -0.386
C1–H10 1.311 1.091 -3.700
C1–H11 1.093 1.091 -0.051
C2–H12 1.036 1.090 2.021
C2–H13 1.065 1.091 1.331
C3–H14 1.266 1.093 -2.699
C3–H15 1.041 1.092 2.170
N5–H16 1.155 1.017 -3.265
C6–H17 1.092 1.094 0.270
C6–H18 1.154 1.094 -1.709
C7–H19 0.972 1.088 5.290
C7–H20 1.199 1.095 -1.990
O8–H21 0.830 0.966 10.235

# C=C(C=O)/C=C\[N+](=O)[O-]

Energy above the relaxed shape: 6.006 eV

atom x y z Fx Fy Fz
C1 0.045 0.083 1.603 -7.853 -0.486 19.698
C2 0.576 0.311 0.635 11.050 3.254 -23.786
C3 2.186 0.636 0.364 -2.945 0.032 2.102
O4 2.720 0.854 -0.685 -0.223 -0.328 0.702
C5 0.000 0.254 -0.923 1.084 0.855 2.111
C6 -1.114 -0.358 -1.338 4.465 4.587 -3.683
N7 -2.001 -1.102 -0.619 14.257 4.037 -0.825
O8 -1.399 -1.620 0.194 1.424 -6.516 8.606
O9 -2.983 -1.074 -1.026 -19.436 -1.545 -4.667
H10 -1.034 0.139 1.756 0.396 -0.828 0.181
H11 0.691 0.449 2.538 -1.376 -1.437 -1.241
H12 2.568 0.729 1.409 1.053 0.019 -0.516
H13 0.607 0.851 -1.705 -1.134 -1.082 1.619
H14 -1.329 -0.094 -2.358 -0.761 -0.563 -0.300

Bond to hydrogen, length, relaxed length, force on H away from its neighbour:
C1–H10 1.091 1.078 -0.409
C1–H11 1.194 1.082 -2.157
C3–H12 1.117 1.102 -0.121
C5–H13 1.156 1.083 -2.249
C6–H14 1.075 1.077 0.298